Reaction thermochemistry (calculated, gas phase, 298.15 K, ±0.03 eV)

reaction	heat of reaction (eV)
CC(=O)CN=C=N + [H][H] (hydrogen) = CC(O)CN=C=N	-0.654
CN(C)C=[N+](C)[O-] + ClCl (chlorine) = CN(C=[N+](C)[O-])CCl + Cl (hydrogen chloride)	-1.452
CC(=O)NC1OC1S + C (methane) = CC (ethane) + O=CNC1OC1S	0.404
CSc1cccc(Cc2ccccc2)n1 + OO (hydrogen peroxide) = CS(=O)c1cccc(Cc2ccccc2)n1 + O (water)	-2.126
C#CCCC(=O)N=CC1CCC1 + ClCl (chlorine) = C#CCCC(=O)N=CC1CCC1Cl + Cl (hydrogen chloride)	-1.376
CN(C)CC=CC(=O)Cc1ccccc1 + CN (methylamine) = CN=C(C=CCN(C)C)Cc1ccccc1 + O (water)	-0.023
C=Cc1coc(C(C)C)n1 + O[N+](=O)[O-] (nitric acid) = C=Cc1nc(C(C)C)oc1[N+](=O)[O-] + O (water)	-1.078
CC(C)(C)c1ccncc1Cl + C (methane) = CC(C)C (isobutane) + Cc1ccncc1Cl	-0.019
O=[N+]([O-])Oc1ccccc1 (nitrooxybenzene) + ClCl (chlorine) = O=[N+]([O-])Oc1ccc(Cl)cc1 + Cl (hydrogen chloride)	-1.236
CCc1ccc(OP(=O)(O)O)o1 + C (methane) = CC (ethane) + Cc1ccc(OP(=O)(O)O)o1	0.107
C=CC=CC(=O)OC(C)=O + C=C (ethylene) = CC(=O)OC(=O)C1C=CCCC1	-1.653
Clc1c[nH]c2ccccc12 + O[N+](=O)[O-] (nitric acid) = O=[N+]([O-])c1ccc2[nH]cc(Cl)c2c1 + O (water)	-1.361